Torsional profiles of OC[C@@H]1C=CC1, computed (isolated molecules, the rest relaxed at each angle, atoms numbered as in the SMILES, hydrogens last, ±0.004 eV)

| O1-C2-C3-C4 angle (degrees) | energy (eV) |
| --- | --- |
| 0 | 0.203 |
| 15 | 0.145 |
| 30 | 0.076 |
| 45 | 0.039 |
| 60 | 0.048 |
| 75 | 0.096 |
| 90 | 0.166 |
| 105 | 0.216 |
| 120 | 0.203 |
| 135 | 0.130 |
| 150 | 0.047 |
| 165 | 0.001 |
| 180 | 0.004 |
| 195 | 0.049 |
| 210 | 0.115 |
| 225 | 0.164 |
| 240 | 0.160 |
| 255 | 0.103 |
| 270 | 0.036 |
| 285 | 0.000 |
| 300 | 0.011 |
| 315 | 0.068 |
| 330 | 0.147 |
| 345 | 0.205 |